## Conformers of COc1ccc(-c2ccccc2)cn1 (computed, isolated molecules, atoms numbered as in the SMILES, hydrogens last, ±0.4 kJ/mol)

| conformer | shape | ΔE (kJ/mol) |
| --- | --- | --- |
| 1 | C1-O2-C3-C4 -180°; C5-C6-C7-C8 -38° | 0.0 |
| 2 | C1-O2-C3-C4 -1°; C5-C6-C7-C8 142° | 17.0 |